Isomers, calculated (gas phase, 298.15 K)

C8H18BNO3 (±2 kJ/mol)

isomer,enthalpy above the lowest of these (kJ/mol)
CCO[C@@H]1C[C@H](B(O)O)CCCN1,111
COB(O)[C@@]1(OC)CC[C@H]1N(C)C,273
CN(CC(C)(C)C)C(=O)CB(O)O,0
CCOC[C@@H]1NCCC[C@H]1B(O)O,116

C7H11ClO (±0.8 kJ/mol)

isomer,enthalpy above the lowest of these (kJ/mol)
CC(=O)[C@@H]1CC[C@@H](Cl)C1,0
CC(=O)[C@@H]1CC[C@H](Cl)C1,6

C14H12F3N3O (±4 kJ/mol)

isomer,enthalpy above the lowest of these (kJ/mol)
O=CN[C@@H]1Cc2ccc3nccnc3c2[C@@H](C(F)(F)F)C1,0
C#C[C@@H](CC(=O)c1ccn[nH]1)[C@@H]1C[C@H](C#N)[C@H]1C(F)(F)F,342

C12H23F2N3OS (±1.2 kJ/mol)

isomer,enthalpy above the lowest of these (kJ/mol)
CC(C)(C)[C@@]1(NN)CCCS[C@@H](NC=O)[C@@H]1C(F)F,28
CC(C)(C)[C@@]1(NN)CCCS[C@H](NC=O)[C@@H]1C(F)F,0
CC(C)(C)[C@@]1(NN)CCCS[C@H](NC=O)[C@H]1C(F)F,26
CC(C)(C)[C@@]1(NN)CCCS[C@@H](NC=O)[C@H]1C(F)F,9

C8H10BrOP (±2 kJ/mol)

isomer,enthalpy above the lowest of these (kJ/mol)
COc1ccc([P@@H]CBr)cc1,209
CP(C)(=O)c1cccc(Br)c1,0

C17H23NO2 (±1.3 kJ/mol)

isomer,enthalpy above the lowest of these (kJ/mol)
O=C(C/C=C/c1ccncc1)[C@@H]1CCC[C@H](CO)CC1,1
O=C(C/C=C/c1ccncc1)[C@@H]1CCC[C@@H](CO)CC1,1
O=C(C/C=C\c1ccncc1)[C@@H]1CCC[C@H](CO)CC1,0
O=C(C/C=C\c1ccncc1)[C@@H]1CCC[C@@H](CO)CC1,5

C9H15NO3 (±2 kJ/mol)

isomer,enthalpy above the lowest of these (kJ/mol)
C=C(CO/C=C/C(=O)OC)N(C)C,33
C=C(COC)CO/C=C\NC(C)=O,31
C=C(CO/C=C/N(C)C)CC(=O)O,20
C=C[C@@H](NC(C)=O)OC/C=C/OC,21
C=C[C@@H](OC/C=C/CN)OC(C)=O,0
C=C(CO/C=C/C(C)(C)C)[N+](=O)[O-],263

C9H9NO4 (±1 kJ/mol)

isomer,enthalpy above the lowest of these (kJ/mol)
O=[N+]([O-])c1ccc(/C=C\COO)cc1,8
O=[N+]([O-])c1ccc(/C=C/COO)cc1,0